Bond dissociation enthalpy by substituent, calculated (gas phase, 298.15 K, ±0.5 kcal/mol)

substituent	molecule	product	bond dissociation enthalpy (kcal/mol)
cyano	COC(=O)C=C=CC#N	COC(=O)C=C=[C]C#N + [H]	86.3
methyl	CC=C=CC(=O)OC	C[C]=C=CC(=O)OC + [H]	85.6
trifluoromethyl	COC(=O)C=C=CC(F)(F)F	COC(=O)C=C=[C]C(F)(F)F + [H]	94.0
carboxy	COC(=O)C=C=CC(=O)O	COC(=O)C=C=[C]C(=O)O + [H]	92.8
H	C=C=CC(=O)OC	[CH]=C=CC(=O)OC + [H]	89.3
oxiranyl	COC(=O)C=C=CC1CO1	COC(=O)C=C=[C]C1CO1 + [H]	88.7

substituent	molecule	product	bond dissociation enthalpy (kcal/mol)
4-fluorophenyl	Cc1ccc(CC(C#N)c2ccc(F)cc2)cc1	Cc1ccc(C[C](C#N)c2ccc(F)cc2)cc1 + [H]	82.2
tert-butyl	Cc1ccc(CC(C#N)C(C)(C)C)cc1	Cc1ccc(C[C](C#N)C(C)(C)C)cc1 + [H]	90.4
H	Cc1ccc(CCC#N)cc1	Cc1ccc(C[CH]C#N)cc1 + [H]	93.3
hydroxy	Cc1ccc(CC(O)C#N)cc1	Cc1ccc(C[C](O)C#N)cc1 + [H]	87.3
2-oxopropyl	CC(=O)CC(C#N)Cc1ccc(C)cc1	CC(=O)C[C](C#N)Cc1ccc(C)cc1 + [H]	91.3
amino	Cc1ccc(CC(N)C#N)cc1	Cc1ccc(C[C](N)C#N)cc1 + [H]	83.0
hydroxymethyl	Cc1ccc(CC(C#N)CO)cc1	Cc1ccc(C[C](C#N)CO)cc1 + [H]	92.1

substituent	molecule	product	bond dissociation enthalpy (kcal/mol)
amino	CCc1cccc2cc(N)[nH]c12	CCc1cc[c]c2cc(N)[nH]c12 + [H]	113.1
hydroxymethyl	CCc1cccc2cc(CO)[nH]c12	CCc1cc[c]c2cc(CO)[nH]c12 + [H]	113.2
methylsulfonyl	CCc1cccc2cc(S(C)(=O)=O)[nH]c12	CCc1cc[c]c2cc(S(C)(=O)=O)[nH]c12 + [H]	113.7
methyl	CCc1cccc2cc(C)[nH]c12	CCc1cc[c]c2cc(C)[nH]c12 + [H]	113.1
trifluoromethyl	CCc1cccc2cc(C(F)(F)F)[nH]c12	CCc1cc[c]c2cc(C(F)(F)F)[nH]c12 + [H]	113.6
methoxy	CCc1cccc2cc(OC)[nH]c12	CCc1cc[c]c2cc(OC)[nH]c12 + [H]	113.2
hydroxy	CCc1cccc2cc(O)[nH]c12	CCc1cc[c]c2cc(O)[nH]c12 + [H]	113.2
carboxy	CCc1cccc2cc(C(=O)O)[nH]c12	CCc1cc[c]c2cc(C(=O)O)[nH]c12 + [H]	113.6
nitro	CCc1cccc2cc([N+](=O)[O-])[nH]c12	CCc1cc[c]c2cc([N+](=O)[O-])[nH]c12 + [H]	113.9
phenyl	CCc1cccc2cc(-c3ccccc3)[nH]c12	CCc1cc[c]c2cc(-c3ccccc3)[nH]c12 + [H]	113.3
formyl	CCc1cccc2cc(C=O)[nH]c12	CCc1cc[c]c2cc(C=O)[nH]c12 + [H]	113.6
H	CCc1cccc2cc[nH]c12	CCc1cc[c]c2cc[nH]c12 + [H]	113.2
fluoro	CCc1cccc2cc(F)[nH]c12	CCc1cc[c]c2cc(F)[nH]c12 + [H]	113.5
carbamoyl	CCc1cccc2cc(C(N)=O)[nH]c12	CCc1cc[c]c2cc(C(N)=O)[nH]c12 + [H]	113.4
bromo	CCc1cccc2cc(Br)[nH]c12	CCc1cc[c]c2cc(Br)[nH]c12 + [H]	113.5
methoxycarbonyl	CCc1cccc2cc(C(=O)OC)[nH]c12	CCc1cc[c]c2cc(C(=O)OC)[nH]c12 + [H]	113.5
acetyl	CCc1cccc2cc(C(C)=O)[nH]c12	CCc1cc[c]c2cc(C(C)=O)[nH]c12 + [H]	113.4
chloro	CCc1cccc2cc(Cl)[nH]c12	CCc1cc[c]c2cc(Cl)[nH]c12 + [H]	113.5
dimethylamino	CCc1cccc2cc(N(C)C)[nH]c12	CCc1cc[c]c2cc(N(C)C)[nH]c12 + [H]	113.1
ethyl	CCc1cc2cccc(CC)c2[nH]1	CCc1cc2[c]ccc(CC)c2[nH]1 + [H]	113.1
tert-butyl	CCc1cccc2cc(C(C)(C)C)[nH]c12	CCc1cc[c]c2cc(C(C)(C)C)[nH]c12 + [H]	113.1
aminomethyl	CCc1cccc2cc(CN)[nH]c12	CCc1cc[c]c2cc(CN)[nH]c12 + [H]	113.1
cyano	CCc1cccc2cc(C#N)[nH]c12	CCc1cc[c]c2cc(C#N)[nH]c12 + [H]	113.8
methylthio	CCc1cccc2cc(SC)[nH]c12	CCc1cc[c]c2cc(SC)[nH]c12 + [H]	113.4
ethynyl	C#Cc1cc2cccc(CC)c2[nH]1	C#Cc1cc2[c]ccc(CC)c2[nH]1 + [H]	113.5
mercapto	CCc1cccc2cc(S)[nH]c12	CCc1cc[c]c2cc(S)[nH]c12 + [H]	113.4
cyclopropyl	CCc1cccc2cc(C3CC3)[nH]c12	CCc1cc[c]c2cc(C3CC3)[nH]c12 + [H]	113.1
isopropyl	CCc1cccc2cc(C(C)C)[nH]c12	CCc1cc[c]c2cc(C(C)C)[nH]c12 + [H]	113.1
benzyl	CCc1cccc2cc(Cc3ccccc3)[nH]c12	CCc1cc[c]c2cc(Cc3ccccc3)[nH]c12 + [H]	113.1
acetamido	CCc1cccc2cc(NC(C)=O)[nH]c12	CCc1cc[c]c2cc(NC(C)=O)[nH]c12 + [H]	113.2
acetoxy	CCc1cccc2cc(OC(C)=O)[nH]c12	CCc1cc[c]c2cc(OC(C)=O)[nH]c12 + [H]	113.3
vinyl	C=Cc1cc2cccc(CC)c2[nH]1	C=Cc1cc2[c]ccc(CC)c2[nH]1 + [H]	113.3